Enthalpies of isomers, calculated (gas phase, 298.15 K, from a machine-learned potential, ±0.008 eV):

C9H14:

| isomer | ΔH relative to the lowest isomer listed (eV) |
| --- | --- |
| C#C/C=C\CC(C)(C)C | 0.000 |
| C#C/C=C/CC(C)(C)C | 0.022 |

C6H7NO2:

| isomer | ΔH relative to the lowest isomer listed (eV) |
| --- | --- |
| N#CCO/C=C/[C@@H]1CO1 | 0.000 |
| N#CCO/C=C\[C@@H]1CO1 | 0.082 |